Enthalpies of isomers (calculated, gas phase, 298.15 K)

C11H23N3O3 (±1.1 kJ/mol):

isomer,ΔH relative to the lowest isomer listed (kJ/mol)
COC(=O)[C@H]1CN(CO)CCCN[C@@H]1N(C)C,0
COC(=O)[C@H]1CN(CO)CCCN[C@H]1N(C)C,5

C10H14N2O2 (±3 kJ/mol):

isomer,ΔH relative to the lowest isomer listed (kJ/mol)
NCCNC(=O)OCc1ccccc1,0
CC(=O)Oc1cnc(C(C)(C)C)cn1,20
COC(=O)c1cccc(NCCN)c1,33
C=C[C@H](CC#N)OC/C=C\NC(C)=O,161
CCc1cccc(N)c1OC/C=N\O,226

C12H16O (±1 kJ/mol):

isomer,ΔH relative to the lowest isomer listed (kJ/mol)
CC[C@H]1C[C@H](c2ccccc2)CO1,0
CC[C@H]1C[C@@H](c2ccccc2)CO1,1

C12H13FOS (±1 kJ/mol):

isomer,ΔH relative to the lowest isomer listed (kJ/mol)
C=C[C@H](S/C=C/F)c1ccc(OC)cc1,0
C=C[C@H](S/C=C\F)c1ccc(OC)cc1,0

C7H9F3O2 (±0.9 kJ/mol):

isomer,ΔH relative to the lowest isomer listed (kJ/mol)
FC(F)(F)O[C@]12CCCO[C@H]1C2,0
FC(F)(F)O[C@]12CCCO[C@@H]1C2,149

C15H20 (±3 kJ/mol):

isomer,ΔH relative to the lowest isomer listed (kJ/mol)
c1ccc(C[C@H]2C[C@@H]3CCC[C@H]2C3)cc1,0
C=C[C@]1(C(C)(C)C)CCc2ccccc21,61
c1ccc(CC[C@H]2CCC[C@H]3C[C@@H]23)cc1,92
CC(C)c1cccc(C2CC2)c1C1CC1,189

C7H8FNO2 (±0.9 kJ/mol):

isomer,ΔH relative to the lowest isomer listed (kJ/mol)
C=C/C=C(\CF)C(=O)C(N)=O,0
C=C/C=C(/CF)C(=O)C(N)=O,5

C9H10O3 (±0.9 kJ/mol):

isomer,ΔH relative to the lowest isomer listed (kJ/mol)
C#C/C=C/OCC(=C)CC(=O)O,0
C#C/C=C\OCC(=C)CC(=O)O,2